## Reaction energies, calculated (isolated molecules, 298.15 K, from a machine-learned potential, ±0.6 kcal/mol)

reaction: type, reaction enthalpy (kcal/mol), Gibbs energy of reaction (kcal/mol)
C#CC1CCCC(CN)C1 + C ⇌ C#CC1CCCC(C)C1 + CN: exchange of groups with methane, 4.1, 2.2
C#CC1CCCC(CN)C1 + ClCl ⇌ C#CC1(Cl)CCCC(CN)C1 + Cl: chlorination of a saturated carbon, -29.8, -29.0
C#CC1CCCC(CN)C1 + ClCl ⇌ C#CC1CCC(Cl)C(CN)C1 + Cl: chlorination of a saturated carbon, -32.7, -31.7
C#CC1CCCC(CN)C1 + C ⇌ C#C + CC1CCCC(CN)C1: exchange of groups with methane, 6.7, 6.9
C#CC1CCCC(CN)C1 + [H][H] ⇌ C=CC1CCCC(CN)C1: hydrogenation of the C#C bond to C=C, -40.1, -31.3